# Conformers (computed, isolated molecules, atoms numbered as in the SMILES, hydrogens last, ±0.1 kcal/mol)

## O=C(O)C[C@H]1O[C@@H]1OC(F)(F)F

{"conformer": "1", "shape": "O1-C2-O3-H13 0°; O1-C2-C4-C5 1°; C2-C4-C5-O6 -165°; O6-C7-O8-C9 94°; C7-O8-C9-F10 -55°", "energy_above_the_lowest_kcal_per_mol": 0.00}
{"conformer": "2", "shape": "O1-C2-O3-H13 0°; O1-C2-C4-C5 17°; C2-C4-C5-O6 86°; O6-C7-O8-C9 94°; C7-O8-C9-F10 -57°", "energy_above_the_lowest_kcal_per_mol": 0.03}
{"conformer": "3", "shape": "O1-C2-O3-H13 1°; O1-C2-C4-C5 -141°; C2-C4-C5-O6 75°; O6-C7-O8-C9 94°; C7-O8-C9-F10 -177°", "energy_above_the_lowest_kcal_per_mol": 0.60}
{"conformer": "4", "shape": "O1-C2-O3-H13 0°; O1-C2-C4-C5 -136°; C2-C4-C5-O6 -162°; O6-C7-O8-C9 95°; C7-O8-C9-F10 -177°", "energy_above_the_lowest_kcal_per_mol": 0.79}
{"conformer": "5", "shape": "O1-C2-O3-H13 0°; O1-C2-C4-C5 16°; C2-C4-C5-O6 84°; O6-C7-O8-C9 -165°; C7-O8-C9-F10 180°", "energy_above_the_lowest_kcal_per_mol": 1.01}

## O=C(O)C[C@H]1O[C@H]1[SiH3]

{"conformer": "1", "shape": "O1-C2-O3-H9 1°; O1-C2-C4-C5 22°; C2-C4-C5-O6 -143°", "energy_above_the_lowest_kcal_per_mol": 0.00}
{"conformer": "2", "shape": "O1-C2-O3-H9 0°; O1-C2-C4-C5 -106°; C2-C4-C5-O6 -158°", "energy_above_the_lowest_kcal_per_mol": 0.62}
{"conformer": "3", "shape": "O1-C2-O3-H9 0°; O1-C2-C4-C5 20°; C2-C4-C5-O6 87°", "energy_above_the_lowest_kcal_per_mol": 0.67}
{"conformer": "4", "shape": "O1-C2-O3-H9 1°; O1-C2-C4-C5 -136°; C2-C4-C5-O6 75°", "energy_above_the_lowest_kcal_per_mol": 1.31}
{"conformer": "5", "shape": "O1-C2-O3-H9 -176°; O1-C2-C4-C5 132°; C2-C4-C5-O6 65°; hydrogen bond O3-H···O6 1.94 Å", "energy_above_the_lowest_kcal_per_mol": 2.38}

## O=C(O)C[C@H]1O[C@@H]1[SiH3]

{"conformer": "1", "shape": "O1-C2-O3-H9 0°; O1-C2-C4-C5 0°; C2-C4-C5-O6 -159°", "energy_above_the_lowest_kcal_per_mol": 0.00}
{"conformer": "2", "shape": "O1-C2-O3-H9 0°; O1-C2-C4-C5 20°; C2-C4-C5-O6 85°", "energy_above_the_lowest_kcal_per_mol": 0.33}
{"conformer": "3", "shape": "O1-C2-O3-H9 1°; O1-C2-C4-C5 -93°; C2-C4-C5-O6 -157°", "energy_above_the_lowest_kcal_per_mol": 0.87}
{"conformer": "4", "shape": "O1-C2-O3-H9 1°; O1-C2-C4-C5 -137°; C2-C4-C5-O6 75°", "energy_above_the_lowest_kcal_per_mol": 0.88}
{"conformer": "5", "shape": "O1-C2-O3-H9 173°; O1-C2-C4-C5 -139°; C2-C4-C5-O6 -44°; hydrogen bond O3-H···O6 1.82 Å", "energy_above_the_lowest_kcal_per_mol": 1.27}

## O=C(O)C[C@H]1O[C@H]1c1ccco1

{"conformer": "1", "shape": "O1-C2-O3-H13 0°; O1-C2-C4-C5 -3°; C2-C4-C5-O6 -170°; O6-C7-C8-C9 0°", "energy_above_the_lowest_kcal_per_mol": 0.00}
{"conformer": "2", "shape": "O1-C2-O3-H13 0°; O1-C2-C4-C5 17°; C2-C4-C5-O6 80°; O6-C7-C8-C9 -2°", "energy_above_the_lowest_kcal_per_mol": 0.32}
{"conformer": "3", "shape": "O1-C2-O3-H13 1°; O1-C2-C4-C5 -131°; C2-C4-C5-O6 65°; O6-C7-C8-C9 4°", "energy_above_the_lowest_kcal_per_mol": 0.75}
{"conformer": "4", "shape": "O1-C2-O3-H13 0°; O1-C2-C4-C5 137°; C2-C4-C5-O6 -163°; O6-C7-C8-C9 -2°", "energy_above_the_lowest_kcal_per_mol": 1.09}
{"conformer": "5", "shape": "O1-C2-O3-H13 1°; O1-C2-C4-C5 9°; C2-C4-C5-O6 -161°; O6-C7-C8-C9 126°", "energy_above_the_lowest_kcal_per_mol": 1.21}

## O=C[C@H]1O[C@@H]1C(=O)O

{"conformer": "1", "shape": "O1-C2-C3-O4 154°; O4-C5-C6-O7 154°; C5-C6-O8-H12 -179°", "energy_above_the_lowest_kcal_per_mol": 0.00}
{"conformer": "2", "shape": "O1-C2-C3-O4 155°; O4-C5-C6-O7 -26°; C5-C6-O8-H12 178°", "energy_above_the_lowest_kcal_per_mol": 0.06}
{"conformer": "3", "shape": "O1-C2-C3-O4 -24°; O4-C5-C6-O7 176°; C5-C6-O8-H12 6°; hydrogen bond O8-H···O4 2.05 Å", "energy_above_the_lowest_kcal_per_mol": 2.58}
{"conformer": "4", "shape": "O1-C2-C3-O4 157°; O4-C5-C6-O7 -26°; C5-C6-O8-H12 -2°", "energy_above_the_lowest_kcal_per_mol": 6.06}

## O=C[C@H]1O[C@@H]1C1CCC1

{"conformer": "1", "shape": "O1-C2-C3-O4 155°; O4-C5-C6-C7 66°", "energy_above_the_lowest_kcal_per_mol": 0.00}
{"conformer": "2", "shape": "O1-C2-C3-O4 155°; O4-C5-C6-C7 -168°", "energy_above_the_lowest_kcal_per_mol": 0.74}
{"conformer": "3", "shape": "O1-C2-C3-O4 156°; O4-C5-C6-C7 -26°", "energy_above_the_lowest_kcal_per_mol": 1.09}
{"conformer": "4", "shape": "O1-C2-C3-O4 155°; O4-C5-C6-C7 -52°", "energy_above_the_lowest_kcal_per_mol": 1.40}